Pair of linked rings of single atoms of C and H, C12H12, computed:

Start (Å):
C 1.92 -0.08 -0.07
C 1.52 0.99 -0.03
C 0.93 1.52 -0.07
C 0.01 1.79 -0.07
C -1.02 1.71 0.01
C -1.57 0.95 -0.00
C -1.78 -0.03 -0.06
C -1.62 -0.90 -0.01
C -0.93 -1.56 -0.02
C 0.02 -1.84 -0.06
C 0.78 -1.56 -0.08
C 1.61 -0.98 0.05
H 3.84 -0.08 -0.02
H 3.44 0.05 0.80
H 2.79 0.01 1.58
H 1.86 0.01 1.82
H 0.96 -0.00 1.59
H 0.32 0.00 0.91
H 0.13 -0.01 -0.01
H 0.27 -0.05 -0.86
H 0.95 -0.07 -1.71
H 1.91 -0.06 -1.67
H 2.75 -0.10 -1.66
H 3.39 -0.01 -0.97

Relaxed: C12 and 6 H2
Energy released: 12462 kJ/mol, ±2%

Relaxed positions (Å):
C (2.05, -0.20, -0.12); C (1.79, 1.14, -0.09); C (0.90, 1.99, 0.01); C (-0.39, 2.42, 0.14); C (-1.56, 2.08, 0.26); C (-2.59, 1.17, 0.35); C (-2.88, -0.02, 0.38); C (-2.61, -1.37, 0.34); C (-1.73, -2.21, 0.25); C (-0.43, -2.65, 0.11); C (0.74, -2.30, -0.00); C (1.76, -1.40, -0.10); H (5.28, 0.80, 0.83); H (4.89, 0.49, 1.38); H (2.81, 0.58, 3.28); H (2.65, -0.10, 3.04); H (0.02, 0.09, 2.44); H (-0.54, -0.35, 2.22); H (-1.02, -0.08, -1.89); H (-0.36, -0.12, -2.22); H (1.87, -0.03, -3.89); H (2.18, -0.24, -3.25); H (4.93, 0.21, -2.32); H (4.76, -0.24, -1.75)


Pair of linked rings of single atoms of O and Si, Si12O12:

Start (Å):
Si 3.62 0.04 -0.03
Si 3.07 1.65 0.17
Si 1.71 2.93 -0.02
Si 0.11 3.48 0.06
Si -1.77 3.05 0.01
Si -2.96 1.70 -0.02
Si -3.36 0.03 0.05
Si -2.86 -1.62 0.02
Si -1.65 -3.02 0.01
Si 0.04 -3.43 -0.01
Si 1.64 -2.92 -0.09
Si 2.97 -1.77 0.06
O 7.12 0.04 -0.02
O 6.61 -0.07 1.70
O 5.27 0.09 2.92
O 3.66 -0.05 3.34
O 1.93 0.01 3.25
O 0.61 0.02 1.63
O 0.11 0.00 0.00
O 0.70 -0.03 -1.81
O 1.68 -0.03 -3.08
O 3.59 0.00 -3.44
O 5.29 -0.04 -2.90
O 6.59 0.07 -1.71

Relaxed: Si12 and 6 O2 (oxygen)
Energy released: 58.1 eV, ±2%

Relaxed positions (Å):
Si 1.34 -0.84 -1.23
Si 2.58 0.82 0.17
Si 0.45 1.38 -0.37
Si -1.53 2.59 -1.07
Si -3.13 0.79 -0.20
Si -1.98 0.76 -2.51
Si -4.39 1.01 -2.29
Si -3.59 -1.05 -1.76
Si -2.66 -1.70 0.31
Si -0.98 -0.71 -0.94
Si 0.48 -0.33 1.23
Si 2.42 -1.52 0.77
O 11.81 0.08 -1.87
O 9.55 -0.27 5.59
O 8.72 -0.26 6.47
O 2.11 -0.63 8.29
O 0.99 -0.51 8.70
O -1.41 -0.01 4.87
O -1.59 0.76 3.96
O 0.69 0.10 -4.89
O 1.41 0.02 -5.86
O 4.94 -0.20 -7.03
O 6.12 -0.27 -7.26
O 11.36 0.09 -2.98